## Calculated deprotonation enthalpy by substituent (gas phase, 298.15 K, ±3 kJ/mol)

| substituent | molecule | product | deprotonation enthalpy (kJ/mol) |
| --- | --- | --- | --- |
| methylsulfonyl | CS(=O)(=O)CC(O)CCc1ccccc1 | CS(=O)(=O)CC([O-])CCc1ccccc1 | 1481.0 |
| cyano | N#CCC(O)CCc1ccccc1 | N#CCC([O-])CCc1ccccc1 | 1484.7 |
| acetamido | CC(=O)NCC(O)CCc1ccccc1 | CC(=O)NCC([O-])CCc1ccccc1 | 1492.1 |
| trifluoromethyl | OC(CCc1ccccc1)CC(F)(F)F | [O-]C(CCc1ccccc1)CC(F)(F)F | 1511.0 |
| tert-butyl | CC(C)(C)CC(O)CCc1ccccc1 | CC(C)(C)CC([O-])CCc1ccccc1 | 1522.7 |
| phenyl | OC(CCc1ccccc1)Cc1ccccc1 | [O-]C(CCc1ccccc1)Cc1ccccc1 | 1522.7 |
| amino | NCC(O)CCc1ccccc1 | NCC([O-])CCc1ccccc1 | 1527.6 |
| ethynyl | C#CCC(O)CCc1ccccc1 | C#CCC([O-])CCc1ccccc1 | 1529.0 |
| benzyl | OC(CCc1ccccc1)CCc1ccccc1 | [O-]C(CCc1ccccc1)CCc1ccccc1 | 1535.1 |
| cyclopropyl | OC(CCc1ccccc1)CC1CC1 | [O-]C(CCc1ccccc1)CC1CC1 | 1538.1 |
| ethyl | CCCC(O)CCc1ccccc1 | CCCC([O-])CCc1ccccc1 | 1541.3 |
| H | CC(O)CCc1ccccc1 | CC([O-])CCc1ccccc1 | 1543.5 |